Computed enthalpies of homolysis of CCCC(F)C(C)(C)C (gas phase, 298.15 K, ±2 kJ/mol)

bond: radicals formed; enthalpy of homolysis (kJ/mol)
C-C: CCCC(F)[C](C)C + [CH3]; 364.8
C-C: CCC[CH]F + C[C](C)C; 368.4
C-C: [CH2]C + [CH2]C(F)C(C)(C)C; 372.9
C-C: [CH3] + [CH2]CC(F)C(C)(C)C; 375.3
C-C: [CH2]CC + CC(C)(C)[CH]F; 380.0
C-H: CCC[C](F)C(C)(C)C + [H]; 411.7
C-H: C[CH]CC(F)C(C)(C)C + [H]; 414.1
C-H: CC[CH]C(F)C(C)(C)C + [H]; 418.0
C-H: [CH2]CCC(F)C(C)(C)C + [H]; 424.1
C-H: [CH2]C(C)(C)C(F)CCC + [H]; 427.0
C-F: CCC[CH]C(C)(C)C + [F]; 482.5